Distorted molecules, calculated positions (Å) and forces (meV/Å, ±9). Atoms in the order of the SMILES, hydrogens last

CC#Cc1ccnc(OC(C)=O)n1:

Energy above the relaxed shape: 477 meV

atom  x (Å)   y (Å)   z (Å)   Fx (meV/Å)  Fy (meV/Å)  Fz (meV/Å)
C1    0.253   -3.971  -2.700  899         -268        -1190
C2    0.379   -2.977  -1.667  -99         2665        2491
C3    0.442   -2.080  -0.812  -152        -1956       -1380
C4    0.485   -1.101  0.263   -1177       887         -4669
C5    0.638   -1.453  1.525   1262        -173        4000
C6    0.763   -0.437  2.489   -1373       1674        -1896
N7    0.565   0.869   2.143   739         -1197       -175
C8    0.381   1.063   0.830   -825        -95         -121
O9    0.245   2.369   0.419   913         230         142
C10   -0.998  2.899   0.468   -244        -748        606
C11   -0.981  4.327   0.070   -1735       -726        -1848
O12   -1.930  2.233   0.820   -340        314         -109
N13   0.264   0.190   -0.156  930         -669        1169
H14   0.338   -4.970  -2.283  -56         -97         35
H15   1.116   -3.842  -3.413  -967        -181        503
H16   -0.694  -3.900  -3.253  362         109         212
H17   0.781   -2.465  1.835   -15         -442        -94
H18   0.877   -0.604  3.528   266         -347        756
H19   -0.346  4.879   0.683   894         971         1083
H20   -2.022  4.691   0.040   652         -20         295
H21   -0.598  4.373   -0.955  64          67          189

C[S@](=O)C(=N)CCl:

Energy above the relaxed shape: 6799 meV

atom  x (Å)   y (Å)   z (Å)   Fx (meV/Å)  Fy (meV/Å)  Fz (meV/Å)
C1    -0.881  -1.271  -0.899  6774        12056       -5264
S2    0.789   -0.909  -0.658  -1198       3626        -4460
O3    1.254   -1.879  0.189   3922        -6804       4427
C4    0.447   0.297   0.470   2611        4038        8598
N5    0.853   0.230   1.821   1781        -4495       -5553
C6    0.025   1.686   0.245   -6829       -7620       -6950
Cl7   0.387   2.000   -1.468  5           1101        -15
H8    -1.352  -1.271  -0.179  -8074       -1089       12808
H9    -1.186  -0.324  -1.438  -98         -789        201
H10   -0.876  -1.883  -1.521  -691        -10274      -9151
H11   1.576   -0.858  1.730   -2974       3318        694
H12   -1.259  1.438   0.286   2968        1279        -381
H13   0.100   2.380   0.870   1803        5652        5047